Enthalpies of isomers (computed, isolated molecules, 298.15 K)

C7H12O2S3 (±0.2 kcal/mol)

isomer: enthalpy above the lowest of these (kcal/mol)
C=C[C@]1(S)SCC[C@H]1S(C)(=O)=O: 0.0
C=C[C@]1(S)SCC[C@@H]1S(C)(=O)=O: 0.5

C10H12BNO3 (±0.7 kcal/mol)

Cc1ccc([C@H]2C(=O)N[C@H]2B(O)O)cc1: 0.0
O=C(CCc1ccccc1)/N=C\B(O)O: 4.6
COc1ccc([C@H](C#N)CB(O)O)cc1: 9.8
C=CO[C@H](/C=C/B(O)O)c1ccncc1: 35.3
C=Cc1c(C)cc(/C=N/O)cc1B(O)O: 39.3

C6H5N3O (±0.5 kcal/mol)

COc1ncc(C#N)cn1: 0.0
N#Cc1ncc(CO)cn1: 7.1
COc1cnc(C#N)nc1: 13.3
N#Cc1ccc(CO)nn1: 24.7
COc1ccc(C#N)nn1: 25.7

C11H16OS (±0.2 kcal/mol)

C=C[C@H](S/C=C\CC(C)=O)C(=C)C: 0.0
C=C[C@H](S/C=C/CC(C)=O)C(=C)C: 1.2

C8H7N3O (±0.5 kcal/mol)

Nc1ccc2nc(C=O)[nH]c2c1: 0.0
CC(=O)Nc1cnccc1C#N: 6.4
COc1ccc2nccnc2n1: 14.1
OCc1cnc2cncnc2c1: 15.5
COc1nccc2nccnc12: 19.3
c1ccc(Oc2nnc[nH]2)cc1: 30.1
C#Cc1cnc(NC(C)=O)nc1: 34.7
COc1nccc2nnccc12: 36.7
Cc1cc(/C=N/O)ncc1C#N: 47.2
c1coc(Cc2cnncn2)c1: 52.4
C#Cc1nc(C=O)cc(CN)n1: 60.0
COc1cccc2cnnnc12: 60.5

C7H14O3 (±0.2 kcal/mol)

OCC/C=C\[C@H](O)CCO: 0.0
OCC/C=C/[C@H](O)CCO: 0.6